Isomers, calculated (gas phase, 298.15 K):

**C9H16OSi (±0.2 kcal/mol)**

isomer	relative enthalpy (kcal/mol)
C=CO[C@@H](/C=C/[SiH3])C1CCC1	0.0
C=CO[C@@H](/C=C\[SiH3])C1CCC1	1.2

**C11H17FN6O4S (±1 kcal/mol)**

isomer	relative enthalpy (kcal/mol)
NN[C@@H]1C[C@](NS(=O)(=O)c2ccccc2)(N(O)C(N)=O)[C@H](F)N1	0.0
CNc1snnc1O[C@@H](NC(=O)C1(N(C)CF)CCC1)[N+](=O)[O-]	70.7

**C12H22N2OSi (±0.7 kcal/mol)**

isomer	relative enthalpy (kcal/mol)
CC[Si](C)(C)Oc1cccc(N(C)C)c1N	0.0
COCc1cc(C(C)(C)[Si](C)(C)C)ncn1	28.2
CN(C[C@@H](O)C[Si](C)(C)C)c1cccnc1	31.2
COCC(C)(C)c1nccnc1[Si](C)(C)C	42.6

**C7H12O2S (±0.2 kcal/mol)**

isomer	relative enthalpy (kcal/mol)
CS/C=C/OCCC(C)=O	0.0
CS/C=C\OCCC(C)=O	0.5